# Enthalpies of homolysis (calculated, gas phase, 298.15 K, ±0.03 eV)

## CS(=O)(=O)NCBr

bond	radicals formed	enthalpy of homolysis (eV)
C-S	[CH3] + O=[S](=O)NCBr	3.289
N-S	C[S](=O)=O + [NH]CBr	3.270
C-N	CS([NH])(=O)=O + [CH2]Br	3.851
C-Br	[CH2]NS(C)(=O)=O + [Br]	2.905
C-H	[CH2]S(=O)(=O)NCBr + [H]	4.503
N-H	CS(=O)(=O)[N]CBr + [H]	4.545
C-H	CS(=O)(=O)N[CH]Br + [H]	4.214

## COC(=O)c1nc(OC2CC(F)(C(F)(F)F)C2)nnc1S

bond	radicals formed	enthalpy of homolysis (eV)
C-O	[CH3] + [O]C(=O)c1nc(OC2CC(F)(C(F)(F)F)C2)nnc1S	3.900
C-O	C[O] + O=[C]c1nc(OC2CC(F)(C(F)(F)F)C2)nnc1S	4.403
C-C	CO[C]=O + FC(F)(F)C1(F)CC(Oc2n[c]c(S)nn2)C1	4.134
C-O	COC(=O)c1n[c]nnc1S + [O]C1CC(F)(C(F)(F)F)C1	4.682
C-O	COC(=O)c1nc([O])nnc1S + FC(F)(F)C1(F)C[CH]C1	3.427
C-F	COC(=O)c1nc(OC2C[C](C(F)(F)F)C2)nnc1S + [F]	4.986
C-C	COC(=O)c1nc(OC2C[C](F)C2)nnc1S + F[C](F)F	4.320
C-F	COC(=O)c1nc(OC2CC(F)([C](F)F)C2)nnc1S + [F]	5.510
C-S	COC(=O)c1[c]nnc(OC2CC(F)(C(F)(F)F)C2)n1 + [SH]	3.785
C-H	[CH2]OC(=O)c1nc(OC2CC(F)(C(F)(F)F)C2)nnc1S + [H]	4.363
C-H	COC(=O)c1nc(O[C]2CC(F)(C(F)(F)F)C2)nnc1S + [H]	4.363
C-H	COC(=O)c1nc(OC2[CH]C(F)(C(F)(F)F)C2)nnc1S + [H]	4.492
S-H	COC(=O)c1nc(OC2CC(F)(C(F)(F)F)C2)nnc1[S] + [H]	3.790